Vibrations of CS(=O)(=O)/C=C/[C@@H]1C[C@@H]1[SiH3], C6H12O2SSi, computed (isolated molecules, harmonic)

Frequencies (harmonic, cm-1): 29, 54, 89, 108, 135, 188, 213, 232, 272, 304, 306, 351, 422, 484, 518, 534, 578, 674, 724, 760, 797, 829, 855, 886, 917, 943, 962, 967, 974, 978, 993, 1008, 1053, 1082, 1126, 1167, 1179, 1219, 1253, 1316, 1324, 1352, 1376, 1404, 1461, 1463, 1497, 1684, 2250, 2255, 2258, 3061, 3141, 3144, 3156, 3166, 3176, 3177, 3192, 3237
Zero-point energy: 106.2 kcal/mol
Entropy at 298.15 K (vibrations below 60 cm^-1 counted as 60): 456.9 J/(mol K)
Rotational constants (GHz): 1.987, 0.451, 0.411